## Geometry, computed (isolated molecules, Å, at the energy minimum)

### NNc1cccc(CO)c1, C7H10N2O

Rotational constants (GHz): 1.843, 1.032, 0.684

20
C7H10N2O
H -0.1855 -1.1457 1.0917
C -0.0284 -0.3479 0.3800
N 1.9697 -0.6050 2.4354
N 2.2246 0.0615 1.2209
C 1.3450 1.3765 -0.5945
O -2.1496 -2.2190 -0.2847
H 0.4901 2.4426 -2.2322
H 1.0719 -0.3176 2.8133
H 2.8480 0.8361 1.3751
H -1.6366 1.1648 -2.1977
H -2.9168 -0.6276 -1.3830
C -1.0410 -0.0566 -0.5376
H 1.9201 -1.5971 2.2495
C 1.1696 0.3612 0.3571
C 0.3409 1.6604 -1.5012
C -2.3354 -0.8250 -0.4787
H -1.5775 -2.5368 -0.9863
H -2.9290 -0.4964 0.3738
C -0.8561 0.9436 -1.4822
H 2.2761 1.9282 -0.6188

### NNc1cccc(CSc2ccc3c[nH]cc3n2)c1, C14H14N4S

Rotational constants (GHz): 0.493, 0.278, 0.199

33
C14H14N4S
C 0.2106 -0.5098 -1.7520
C -2.2471 -0.0387 -1.7075
H 1.3492 3.0461 0.4262
C -2.0911 0.0796 2.3892
N 2.6120 -0.9175 -1.7387
H 3.2491 -1.6653 -1.5191
C 1.0714 -2.6834 -2.3303
H -1.3779 0.3311 4.3808
H -2.8946 -0.5946 2.6502
N 1.4947 2.7946 2.5472
C -0.2237 -3.1284 -2.5499
C -1.3092 -2.2793 -2.3591
C 1.2978 -1.3647 -1.9250
H 2.7110 1.0250 -1.3971
C -1.0913 -0.9648 -1.9547
C 0.9541 2.5787 1.3094
H 0.3569 0.5112 -1.4348
H -3.0434 -0.2023 -2.4325
C -0.2149 1.4447 2.8989
H -1.9420 1.0042 -1.7422
H 1.9111 -3.3519 -2.4724
H -2.3178 -2.6395 -2.5124
H 2.2968 3.3729 2.7160
H 2.1617 0.1759 -0.1170
N -0.9778 1.2241 0.5523
C -1.9034 0.4239 1.0034
C 0.8167 2.1274 3.5232
S -3.0496 -0.3258 -0.1050
C -1.2553 0.5857 3.3370
H -0.3876 -4.1498 -2.8642
N 2.8458 0.1728 -0.8697
H 1.1140 2.1864 4.5541
C -0.1263 1.7315 1.4958